**Interaction energies of CSCO[SiH2]N and uracil (O=c1cc[nH]c(=O)[nH]1), S···H (computed, isolated molecules, molecules kept rigid in the shapes that they have in contact, zero with the same shapes far apart, machine-learned potential, ±0.1 kcal/mol)**

distance (Å): interaction energy (kcal/mol)
1.90: -7.8
2.10: -11.9
2.30: -12.8
2.50: -12.3
2.70: -11.2
3.00: -9.3
3.30: -7.6
3.80: -5.3
4.30: -3.5
5.30: -1.5
6.30: -0.6
8.30: -0.2